**Bond lengths and angles (calculated, isolated molecules, atoms numbered as in the SMILES, hydrogens last)**

CC(=O)NC1([C@@H](N)OCOC(F)(F)F)CC1:

bond: length (Å)
- C1-C2: 1.508
- C2=O3: 1.221
- C2-N4: 1.360
- N4-C5: 1.432
- C5-C6: 1.506
- C6-N7: 1.434
- C6-O8: 1.443
- O8-C9: 1.373
- C9-O10: 1.445
- O10-C11: 1.339
- C11-F12: 1.325
- C11-F13: 1.336
- C11-F14: 1.339
- C5-C15: 1.500
- C15-C16: 1.505
- C16-C5: 1.494

angle: value (degrees)
- C1-C2-O3: 121.7
- C1-C2-N4: 115.4
- O3-C2-N4: 122.8
- C2-N4-C5: 123.8
- N4-C5-C6: 115.8
- N4-C5-C15: 115.9
- N4-C5-C16: 117.4
- C6-C5-C15: 118.0
- C6-C5-C16: 118.0
- C15-C5-C16: 60.3
- C5-C6-N7: 114.6
- C5-C6-O8: 104.1
- N7-C6-O8: 111.2
- C6-O8-C9: 114.3

CC(=O)OCC=C=CN:

bond: length (Å)
- C1-C2: 1.498
- C2=O3: 1.205
- C2-O4: 1.346
- O4-C5: 1.426
- C5-C6: 1.506
- C6=C7: 1.306
- C7=C8: 1.313
- C8-N9: 1.405

angle: value (degrees)
- C1-C2-O3: 125.4
- C1-C2-O4: 110.6
- O3-C2-O4: 124.0
- C2-O4-C5: 115.8
- O4-C5-C6: 112.4
- C5-C6-C7: 123.1
- C6-C7-C8: 173.0
- C7-C8-N9: 124.3

C=CCc1cccc(/C=C/CC#N)c1:

bond: length (Å)
- C1=C2: 1.332
- C2-C3: 1.499
- C3-C4: 1.512
- C4:C5: 1.395
- C5:C6: 1.390
- C6:C7: 1.388
- C7:C8: 1.398
- C8-C9: 1.468
- C9=C10: 1.335
- C10-C11: 1.505
- C11-C12: 1.462
- C12#N13: 1.156
- C8:C14: 1.397
- C14:C4: 1.391

angle: value (degrees)
- C1-C2-C3: 124.3
- C2-C3-C4: 112.4
- C3-C4-C5: 121.0
- C3-C4-C14: 120.0
- C5-C4-C14: 119.0
- C4-C5-C6: 120.4
- C5-C6-C7: 120.1
- C6-C7-C8: 120.6
- C7-C8-C9: 118.4
- C7-C8-C14: 118.5
- C9-C8-C14: 123.0
- C8-C9-C10: 126.2
- C9-C10-C11: 124.7
- C10-C11-C12: 113.4

O/N=C(/CCl)c1cccs1:

bond: length (Å)
- O1-N2: 1.391
- N2=C3: 1.288
- C3-C4: 1.498
- C4-Cl5: 1.791
- C3-C6: 1.454
- C6:C7: 1.380
- C7:C8: 1.412
- C8:C9: 1.369
- C9:S10: 1.703
- S10:C6: 1.728

angle: value (degrees)
- O1-N2-C3: 112.1
- N2-C3-C4: 112.5
- N2-C3-C6: 128.4
- C4-C3-C6: 119.1
- C3-C4-Cl5: 111.9
- C3-C6-C7: 124.4
- C3-C6-S10: 125.2
- C7-C6-S10: 110.4
- C6-C7-C8: 113.3
- C7-C8-C9: 112.0
- C8-C9-S10: 112.4
- C9-S10-C6: 92.0